Calculated positions (bohr) and forces (hartree/bohr, ±0.00018), distorted molecules. Atoms in the order of the SMILES, hydrogens last

**O=[N+]([O-])c1ccc(/C=C/C[SiH3])cc1**

Energy above the relaxed shape: 0.0114 hartree

24
positions, forces
O 7.371 -5.112 -5.169 -0.0111 0.0580 -0.0042
N 6.670 -2.771 -5.134 -0.0059 -0.0839 0.0271
O 7.503 -1.129 -6.418 0.0142 0.0205 -0.0187
C 4.627 -2.210 -3.319 0.0088 0.0074 -0.0152
C 3.751 0.256 -3.248 0.0026 0.0146 0.0001
C 1.838 0.856 -1.540 0.0183 0.0053 -0.0237
C 0.822 -0.972 0.001 -0.0148 -0.0061 0.0184
C -1.167 -0.395 1.869 -0.0008 0.0048 -0.0056
C -1.975 1.902 2.565 0.0055 0.0012 -0.0013
C -4.045 2.420 4.409 -0.0106 -0.0003 -0.0125
Si -7.018 3.618 2.677 0.0027 -0.0336 0.0035
C 1.695 -3.459 -0.170 0.0062 -0.0069 -0.0042
C 3.630 -4.123 -1.863 -0.0172 0.0140 0.0171
H 4.606 1.731 -4.464 -0.0077 -0.0149 0.0094
H 1.179 2.766 -1.571 -0.0053 0.0066 0.0048
H -2.096 -1.985 2.710 -0.0018 -0.0099 0.0041
H -1.070 3.542 1.736 -0.0006 0.0020 0.0002
H -3.466 3.846 5.750 0.0019 0.0059 0.0046
H -4.532 0.729 5.479 -0.0011 -0.0011 -0.0007
H -6.360 5.716 1.064 0.0018 0.0105 -0.0056
H -8.976 4.267 4.552 -0.0002 0.0027 -0.0011
H -8.003 1.447 1.022 0.0059 0.0146 0.0102
H 0.824 -4.852 1.073 0.0053 0.0011 -0.0054
H 4.365 -5.980 -1.993 0.0036 -0.0125 -0.0013

Bond to hydrogen, length, relaxed length, force on H away from its neighbour:
C5–H14 2.094 2.038 -0.0191
C6–H15 2.021 2.041 0.0079
C8–H16 2.024 2.050 0.0103
C9–H17 2.048 2.052 0.0013
C10–H18 2.041 2.064 0.0077
C10–H19 2.060 2.062 0.0008
Si11–H20 2.727 2.789 0.0118
Si11–H21 2.788 2.791 0.0000
Si11–H22 2.902 2.787 -0.0187
C12–H23 2.060 2.045 -0.0062
C13–H24 2.001 2.039 0.0130

**CC(=O)N[C@H](O)/C=C/c1ccc(C#N)cc1**

Energy above the relaxed shape: 0.3093 hartree

28
positions, forces
C -1.594 9.516 1.140 -0.0812 0.0937 -0.1264
C 0.325 7.699 1.976 -0.4244 -0.1663 -0.2656
O 1.824 8.399 3.004 0.4170 0.1356 0.2734
N -0.485 5.160 1.330 0.0759 0.0410 0.0684
C 1.440 3.346 1.976 -0.1011 -0.0661 0.0642
O 3.653 3.610 0.859 0.0705 0.0816 0.0414
C 0.220 0.670 1.559 0.1251 0.0078 -0.0779
C 1.568 -0.981 -0.065 -0.1472 0.0408 0.0892
C 0.526 -3.293 -0.776 -0.0085 -0.0510 0.0033
C -1.857 -3.933 -0.051 0.0091 -0.1573 -0.0845
C -2.811 -6.698 -0.920 0.1694 0.0909 -0.0213
C -1.002 -8.257 -2.114 -0.0402 -0.0179 -0.0182
C -1.818 -10.712 -3.091 -0.0217 -0.0517 0.0098
N -2.537 -12.806 -3.508 0.0213 0.0605 0.0057
C 1.472 -7.495 -2.741 -0.0222 -0.0500 -0.0061
C 2.024 -5.261 -1.899 0.1155 0.1225 -0.0255
H -2.664 10.828 2.452 0.0224 -0.0241 -0.0047
H -0.740 11.094 -0.499 -0.0054 -0.0399 0.0553
H -3.184 9.029 -0.481 0.0325 -0.0097 0.0494
H -1.602 4.992 -0.050 -0.0367 -0.0081 -0.0536
H 1.447 3.511 4.161 0.0133 0.0004 -0.0286
H 4.265 5.230 2.071 -0.0070 -0.0623 -0.0609
H -1.533 0.260 2.118 -0.0664 -0.0080 0.0257
H 3.256 -0.509 -0.382 0.1348 0.0343 -0.0363
H -3.271 -3.399 1.010 -0.0594 0.0599 0.0552
H -4.385 -7.422 -0.357 -0.1012 -0.0369 0.0313
H 2.877 -8.636 -3.751 -0.0143 0.0018 0.0067
H 4.288 -4.480 -2.670 -0.0701 -0.0211 0.0308

Bond to hydrogen, length, relaxed length, force on H away from its neighbour:
C1–H17 2.142 2.056 -0.0288
C1–H18 2.430 2.055 -0.0651
C1–H19 2.322 2.054 -0.0547
N4–H20 1.783 1.900 0.0652
C5–H21 2.191 2.066 -0.0284
O6–H22 2.114 1.822 -0.0847
C7–H23 1.885 2.048 0.0711
C8–H24 1.781 2.047 0.1433
C10–H25 1.847 2.041 0.0945
C11–H26 1.822 2.041 0.1118
C15–H27 2.073 2.042 -0.0139
C16–H28 2.516 2.044 -0.0791

**CC(=O)NC(=S)NC1CCC1**

Energy above the relaxed shape: 0.1001 hartree

23
positions, forces
C -3.967 -1.476 6.553 -0.0679 -0.0151 0.0450
C -2.410 -0.826 4.439 0.0158 0.0027 -0.0415
O -0.146 -0.879 4.607 0.0537 -0.0054 0.0192
N -3.475 -0.113 2.257 0.0785 0.0112 -0.0386
C -2.456 0.601 -0.383 0.0037 -0.0183 0.1376
S -4.594 1.437 -2.313 -0.0106 0.0063 -0.0383
N 0.005 0.725 -0.012 0.0455 0.0001 -0.0688
C 1.406 1.331 -2.321 -0.0112 -0.0045 -0.0136
C 4.241 1.083 -2.304 0.0427 0.0951 0.0831
C 4.402 0.117 -4.929 -0.0498 0.0707 0.0243
C 1.754 -0.631 -4.453 -0.0880 -0.0419 -0.0511
H -4.080 0.157 7.772 0.0028 0.0101 0.0038
H -3.113 -2.918 7.792 -0.0034 0.0022 -0.0143
H -6.089 -1.889 6.209 0.0381 0.0005 -0.0021
H -5.180 -0.223 2.171 -0.1256 -0.0064 -0.0058
H 1.093 0.063 1.480 -0.0325 0.0007 -0.0013
H 0.475 3.060 -3.004 0.0170 -0.0003 -0.0043
H 4.825 -0.052 -0.699 0.0000 -0.0202 -0.0071
H 5.165 2.977 -1.591 -0.0060 -0.0286 -0.0256
H 4.471 1.696 -6.198 0.0010 0.0073 -0.0088
H 5.747 -1.072 -5.326 0.0691 -0.0718 -0.0229
H 0.379 -0.529 -6.234 0.0244 -0.0047 0.0403
H 1.571 -2.538 -3.577 0.0025 0.0104 -0.0093

Bond to hydrogen, length, relaxed length, force on H away from its neighbour:
C1–H12 2.041 2.058 0.0102
C1–H13 2.084 2.051 -0.0114
C1–H14 2.189 2.054 -0.0367
N4–H15 1.711 1.902 0.1259
N7–H16 1.962 1.918 -0.0193
C8–H17 2.079 2.059 -0.0064
C9–H18 2.051 2.061 0.0056
C9–H19 2.225 2.053 -0.0350
C10–H20 2.027 2.055 0.0112
C10–H21 1.839 2.053 0.1019
C11–H22 2.252 2.052 -0.0470
C11–H23 2.107 2.060 -0.0135

**COP(=O)(Cc1ccccc1)OC**

Energy above the relaxed shape: 0.0111 hartree

26
positions, forces
C -3.101 -2.240 1.451 -0.0007 0.0002 0.0003
O -1.433 -2.983 -0.556 0.0011 -0.0002 -0.0004
P 1.527 -2.623 -0.239 -0.0021 0.0093 0.0003
O 2.406 -2.851 2.372 0.0001 -0.0003 0.0000
C 2.299 0.305 -1.774 0.0005 0.0000 0.0006
C 0.770 2.440 -0.679 0.0002 0.0004 0.0002
C -1.182 3.530 -2.071 0.0000 0.0000 -0.0001
C -2.663 5.438 -1.034 0.0001 -0.0002 -0.0006
C -2.207 6.272 1.414 -0.0001 0.0000 0.0006
C -0.263 5.192 2.817 -0.0001 0.0000 -0.0006
C 1.217 3.286 1.780 -0.0004 -0.0001 -0.0006
O 2.613 -4.598 -2.190 -0.0067 0.0134 0.0075
C 2.526 -7.116 -1.346 0.0534 -0.0416 -0.0724
H -2.170 -2.472 3.267 0.0000 -0.0001 0.0000
H -3.658 -0.277 1.188 0.0002 -0.0003 0.0001
H -4.747 -3.459 1.333 0.0002 0.0001 -0.0001
H 4.321 0.604 -1.499 -0.0005 0.0000 -0.0002
H 1.943 0.098 -3.791 -0.0002 -0.0001 0.0000
H -1.545 2.875 -3.975 -0.0001 0.0001 0.0002
H -4.166 6.269 -2.140 0.0000 0.0000 0.0001
H -3.357 7.753 2.224 0.0001 0.0000 0.0000
H 0.099 5.829 4.722 0.0001 0.0001 0.0005
H 2.697 2.413 2.885 0.0004 -0.0002 0.0003
H 3.749 -8.186 -2.910 -0.0261 0.0186 0.0345
H 3.493 -7.444 0.365 0.0040 0.0027 0.0240
H 0.719 -7.954 -1.476 -0.0231 -0.0020 0.0058

Bond to hydrogen, length, relaxed length, force on H away from its neighbour:
C1–H14 2.054 2.054 0.0000
C1–H15 2.057 2.057 -0.0004
C1–H16 2.052 2.052 -0.0002
C5–H17 2.062 2.062 -0.0005
C5–H18 2.059 2.059 0.0000
C7–H19 2.046 2.046 -0.0002
C8–H20 2.043 2.043 -0.0001
C9–H21 2.043 2.043 -0.0001
C10–H22 2.041 2.041 0.0005
C11–H23 2.043 2.043 0.0005
C13–H24 2.255 2.049 -0.0469
C13–H25 1.993 2.055 0.0221
C13–H26 1.996 2.055 0.0214